Electron affinities of radicals (calculated, gas phase, 298.15 K, ±0.02 eV)

radical: anion; electron affinity (eV)
C=CC1[CH]C(=O)C=CC1: C=CC1[CH-]C(=O)C=CC1; 1.815